Calculated effects of one substituent (isolated molecules)

Length of the C-C bond:

substituent: molecule; length of the C-C bond (Å)
- H: CC(=O)S; 1.505
- carbamoyl: NC(=O)CC(=O)S; 1.512
- ethyl: CCCC(=O)S; 1.513
- difluoromethyl: O=C(S)CC(F)F; 1.514
- hydroxy: O=C(S)CO; 1.515
- 4-methylphenyl: Cc1ccc(CC(=O)S)cc1; 1.515
- bromo: O=C(S)CBr; 1.516
- 4-cyanophenyl: N#Cc1ccc(CC(=O)S)cc1; 1.519
- trifluoromethyl: O=C(S)CC(F)(F)F; 1.520
- acetyl: CC(=O)CC(=O)S; 1.522
- 2-furyl: O=C(S)Cc1ccco1; 1.523
- 2-thienyl: O=C(S)Cc1cccs1; 1.526

- silyl: CN(CCN)C(=O)C[SiH3]; 1.510
- methylthio: CSCC(=O)N(C)CCN; 1.512
- bromo: CN(CCN)C(=O)CBr; 1.514
- methylsulfonyl: CN(CCN)C(=O)CS(C)(=O)=O; 1.516
- acetamido: CC(=O)NCC(=O)N(C)CCN; 1.517
- vinyl: C=CCC(=O)N(C)CCN; 1.519
- fluoro: CN(CCN)C(=O)CF; 1.520
- isopropenyl: C=C(C)CC(=O)N(C)CCN; 1.520
- nitro: CN(CCN)C(=O)C[N+](=O)[O-]; 1.521
- hydroxy: CN(CCN)C(=O)CO; 1.522
- methoxy: COCC(=O)N(C)CCN; 1.528
- acetoxy: CC(=O)OCC(=O)N(C)CCN; 1.531

Length of the N=O bond:

substituent: molecule; length of the N=O bond (Å)
- trimethylsilyl: C[Si](C)(C)CCN=O; 1.205
- formyl: O=CCCN=O; 1.206
- 4-pyridyl: O=NCCc1ccncc1; 1.206
- 4-(trifluoromethyl)phenyl: O=NCCc1ccc(C(F)(F)F)cc1; 1.207
- 4-aminophenyl: Nc1ccc(CCN=O)cc1; 1.207
- propargyl: C#CCCCN=O; 1.207
- bromo: O=NCCBr; 1.208
- tert-butyl: CC(C)(C)CCN=O; 1.208
- allyl: C=CCCCN=O; 1.208
- isopropyl: CC(C)CCN=O; 1.209
- carboxymethyl: O=NCCCC(=O)O; 1.209
- amino: NCCN=O; 1.211